**Bond dissociation enthalpy by substituent, calculated (isolated molecules, 298.15 K, machine-learned potential, ±2 kJ/mol)**

substituent: molecule; product; bond dissociation enthalpy (kJ/mol)
allyl: C=CCC(=O)CC(=O)[Si](C)(C)C; C=CCC(=O)[CH]C(=O)[Si](C)(C)C + [H]; 381
methoxymethyl: COCC(=O)CC(=O)[Si](C)(C)C; COCC(=O)[CH]C(=O)[Si](C)(C)C + [H]; 383
bromo: C[Si](C)(C)C(=O)CC(=O)Br; C[Si](C)(C)C(=O)[CH]C(=O)Br + [H]; 383
methylsulfinyl: CS(=O)C(=O)CC(=O)[Si](C)(C)C; CS(=O)C(=O)[CH]C(=O)[Si](C)(C)C + [H]; 398
methylsulfonyl: C[Si](C)(C)C(=O)CC(=O)S(C)(=O)=O; C[Si](C)(C)C(=O)[CH]C(=O)S(C)(=O)=O + [H]; 402